Electron affinities of radicals (calculated, isolated molecules, 298.15 K, machine-learned potential, ±0.03 eV):

| radical | anion | electron affinity (eV) |
| --- | --- | --- |
| [CH2]S(=O)(=O)c1cncc(Cc2ccccc2)c1 | [CH2-]S(=O)(=O)c1cncc(Cc2ccccc2)c1 | 2.575 |